**Bonds broken and formed, computed (isolated molecules, 298.15 K, bond dissociation enthalpies in kcal/mol, ±0.6 kcal/mol)**

NCC(CC[N+](=O)[O-])C[N+](=O)[O-] + OO -> NCC(O)C[N+](=O)[O-] + O=[N+]([O-])CCO; broken C-C in NCC(CC[N+](=O)[O-])C[N+](=O)[O-] 90.3, O-O in OO 50.1; formed C-O in NCC(O)C[N+](=O)[O-] 97.0, C-O in O=[N+]([O-])CCO 96.4; ΔH 140.4 - 193.4 = -53.0 kcal/mol